**Deprotonation enthalpies (calculated, isolated molecules, 298.15 K, ±1.9 kJ/mol)**

C=CCC(N)CF:

ion formed      atom  deprotonation enthalpy (kJ/mol)
C=CCC([NH-])CF  N     1611.4

C=CCC(N)COC(C)=O:

ion formed             atom  deprotonation enthalpy (kJ/mol)
C=CCC(N)COC([CH2-])=O  C     1539.1
C=CCC([NH-])COC(C)=O   N     1617.7

C=CCC(N)CS:

ion formed     atom  deprotonation enthalpy (kJ/mol)
C=CCC(N)C[S-]  S     1457.6

C=CCC(N)CSC:

ion formed       atom  deprotonation enthalpy (kJ/mol)
C=CCC([NH-])CSC  N     1615.2